Calculated geometry (isolated molecules, Å, at the energy minimum):

COC[C@](O)(C#N)c1ccc(N)cc1, C10H12N2O2

Rotational constants (GHz): 1.368, 0.374, 0.346

26
COC[C@](O)(C#N)c1ccc(N)cc1 C10H12N2O2
H -1.5898 1.2511 -2.2614
H -0.2853 4.7405 -1.9038
N -3.1251 1.3753 0.9350
H 1.7555 -4.6654 1.0315
H 1.3931 -3.2947 -0.9189
C 0.3012 -1.8968 1.9629
H 0.4962 4.3688 -0.3521
C -2.2246 1.0513 0.2861
C 0.9438 -2.8087 1.1239
C 0.9035 -2.5937 -0.2554
C -0.3998 -0.5869 0.0579
C -0.0414 1.8021 -0.5263
O -0.6323 2.8691 -1.2255
N 1.6593 -3.8811 1.6543
C -0.3657 -0.8017 1.4329
H 1.3562 -4.1726 2.5683
O -1.4498 0.3893 -1.8516
H -0.8772 -0.1205 2.1007
C 0.2415 -1.4941 -0.7814
H 0.8652 1.4551 -1.0338
H 0.3162 -2.0510 3.0338
H 1.1558 3.6983 -1.8628
H 0.2050 -1.3456 -1.8503
H 0.2078 2.0853 0.5013
C 0.2378 3.9763 -1.3383
C -1.0471 0.6503 -0.5271

COC[C@](O)(Cl)C#N, C4H6ClNO2

Rotational constants (GHz): 2.444, 1.192, 0.997

14
COC[C@](O)(Cl)C#N C4H6ClNO2
O -0.4125 0.9825 0.2364
H -0.3336 -1.0022 0.7988
O 2.0903 0.1279 0.2948
N 1.8204 -3.0217 -0.8136
C -1.7083 1.2298 0.7489
C 1.5929 -1.8932 -0.7178
H -0.9120 -0.7024 -0.8661
C -0.2234 -0.3670 -0.0875
C 1.2185 -0.4796 -0.5761
Cl 1.3242 0.2599 -2.2267
H -2.4701 0.9678 0.0119
H -1.8805 0.6575 1.6634
H -1.7664 2.2907 0.9670
H 1.6603 0.9500 0.5668

COC[C@H](O)C#N, C4H7NO2

Rotational constants (GHz): 4.157, 1.800, 1.457

14
COC[C@H](O)C#N C4H7NO2
C -0.6004 -1.4939 -1.3796
N -1.4208 2.7087 0.9087
H 1.4806 1.5351 1.1416
C -0.5593 1.9409 0.9722
H 0.2727 -2.1490 -1.4374
O -0.5344 -0.6660 -0.2370
C 0.5563 0.9687 1.0380
C 0.6106 0.1479 -0.2383
H 0.6307 0.8028 -1.1157
H -1.4990 -2.0954 -1.2889
O 0.4519 0.1431 2.1683
H 1.5198 -0.4622 -0.2234
H -0.6567 -0.8932 -2.2903
H -0.2521 -0.4875 1.9817

COCC[C@](C)(O)C#N, C6H11NO2

Rotational constants (GHz): 2.442, 1.127, 0.990

20
COCC[C@](C)(O)C#N C6H11NO2
C -0.3493 -1.1528 2.4840
H -0.5171 0.8618 -3.0107
H 1.5444 0.2148 1.0072
O 0.7362 0.1335 -1.5322
H -0.7885 -0.3884 3.1215
H 0.6811 -1.3312 2.7849
C -0.3612 -0.7189 1.0282
C 0.4045 1.1237 -0.5726
H -0.6154 1.4796 -0.7534
H 1.0846 1.9761 -0.6704
C -1.7575 -0.3879 0.6310
N -2.8289 -0.0935 0.3094
H 0.3290 -1.4707 -0.6038
O 0.1012 -1.8151 0.2709
H 0.2439 1.2864 1.5405
H 1.1585 1.4616 -3.0613
H -0.9127 -2.0761 2.5921
H 0.8013 -0.2169 -3.5237
C 0.5162 0.5214 0.8118
C 0.5298 0.5925 -2.8534

COCC[C@](O)(C#N)[N+](=O)[O-], C5H8N2O4

Rotational constants (GHz): 1.866, 0.802, 0.706

19
COCC[C@](O)(C#N)[N+](=O)[O-] C5H8N2O4
H 2.9638 -0.8192 -1.5233
O 0.0631 1.8851 -0.4591
H -1.2026 -0.2840 1.7425
H 1.4789 -1.7711 -1.7578
O -2.8862 0.0467 -0.3450
O -1.3482 0.1929 -1.8747
H 0.7769 -1.6716 1.2374
N -1.8142 0.4262 -0.7792
H -0.2481 -1.5145 -0.1965
H 0.2828 0.6642 1.8958
C -1.7670 2.1618 0.9223
O 1.4781 -0.3847 -0.2192
C 0.3992 -0.9636 0.4941
N -2.4076 2.9116 1.5231
C -0.8970 1.2032 0.2220
H 0.7690 1.2474 -0.6618
C 2.1561 -1.3387 -1.0186
H 2.5683 -2.1341 -0.3947
C -0.3654 0.1424 1.1927

COCC[C@](O)(C#N)c1ccc(C)cc1, C12H15NO2

Rotational constants (GHz): 0.755, 0.469, 0.341

30
COCC[C@](O)(C#N)c1ccc(C)cc1 C12H15NO2
H 0.4458 -0.5456 -1.5942
C -1.5826 2.0424 0.2649
H -0.8468 4.5721 1.6135
C 0.4148 -1.6403 -1.5837
H 0.9832 -2.3865 0.7905
C -0.6771 -0.1442 0.7414
O 1.5910 -2.1423 -0.9677
C 0.5984 1.8441 1.2240
C -0.7901 -2.1291 -0.8105
H -2.3957 2.6539 -0.1049
H 0.3625 -1.9918 -2.6191
C -0.7868 -1.6648 0.6622
C 2.7590 -1.6078 -1.5573
C -1.7116 0.6614 0.2654
H -2.6292 0.2104 -0.0917
H 1.5027 2.2977 1.6090
C -0.3044 4.1546 0.7646
N -3.1072 -2.3957 1.6744
H 1.2708 -0.1595 1.6208
O 0.2278 -2.3168 1.3913
H 2.7966 -1.8478 -2.6227
H -0.7216 4.5946 -0.1397
C -2.0728 -2.0850 1.2623
H 2.7920 -0.5222 -1.4339
H -1.6890 -1.7546 -1.3010
H 0.7352 4.4648 0.8480
H 3.6114 -2.0571 -1.0571
C 0.4760 0.4566 1.2274
H -0.8296 -3.2186 -0.8179
C -0.4229 2.6571 0.7418